# Conformers, calculated (gas phase, atoms numbered as in the SMILES, hydrogens last, machine-learned potential, ±0.004 eV)

## CP(C)[C@@]12CCCCC[C@@]1(NCc1cnsn1)OCCC2

| conformer | shape | energy above the lowest (eV) |
| --- | --- | --- |
| 1 | C1-P2-C4-C5 155°; C9-C10-N11-C12 62°; C10-N11-C12-C13 153°; N11-C12-C13-C14 158°; P2 on C4 axial; C5 on C4 equatorial; C9 on C10 equatorial; N11 on C10 axial; hydrogen bond N11-H···N17 2.21 Å | 0.000 |
| 2 | C1-P2-C4-C5 81°; C9-C10-N11-C12 56°; C10-N11-C12-C13 77°; N11-C12-C13-C14 -97°; P2 on C4 axial; C5 on C4 equatorial; C9 on C10 equatorial; N11 on C10 axial | 0.060 |
| 3 | C1-P2-C4-C5 -175°; C9-C10-N11-C12 52°; C10-N11-C12-C13 178°; N11-C12-C13-C14 -122°; P2 on C4 axial; C5 on C4 equatorial; C9 on C10 equatorial; N11 on C10 axial | 0.069 |
| 4 | C1-P2-C4-C5 -176°; C9-C10-N11-C12 56°; C10-N11-C12-C13 -94°; N11-C12-C13-C14 123°; P2 on C4 axial; C5 on C4 equatorial; C9 on C10 equatorial; N11 on C10 axial | 0.108 |
| 5 | C1-P2-C4-C5 178°; C9-C10-N11-C12 30°; C10-N11-C12-C13 72°; N11-C12-C13-C14 62°; P2 on C4 axial; C5 on C4 equatorial; C9 on C10 equatorial; N11 on C10 axial | 0.157 |

## N[C@@H]1CC[C@@H]2CCCC[C@@H]2[C@@H]1/C=N\c1cccc2ccccc12

| conformer | shape | energy above the lowest (eV) |
| --- | --- | --- |
| 1 | H24-N1-C2-C3 -61°; C10-C11-C12-N13 104°; C12-N13-C14-C15 93° | 0.000 |
| 2 | H24-N1-C2-C3 -170°; C10-C11-C12-N13 83°; C12-N13-C14-C15 84° | 0.007 |
| 3 | H24-N1-C2-C3 68°; C10-C11-C12-N13 53°; C12-N13-C14-C15 70° | 0.028 |
| 4 | H24-N1-C2-C3 46°; C10-C11-C12-N13 94°; C12-N13-C14-C15 -93° | 0.047 |

## O=C(Nc1cncnn1)N1CCc2ccnnc21

| conformer | shape | energy above the lowest (eV) |
| --- | --- | --- |
| 1 | O1-C2-N3-C4 0°; C2-N3-C4-C5 0°; O1-C2-N10-C11 0°; hydrogen bond N3-H···N17 1.91 Å | 0.000 |
| 2 | O1-C2-N3-C4 0°; C2-N3-C4-C5 180°; O1-C2-N10-C11 0°; hydrogen bond N3-H···N17 1.85 Å | 0.276 |

## CC(=O)O/C(=C/CF)C1CC1

| conformer | shape | energy above the lowest (eV) |
| --- | --- | --- |
| 1 | C1-C2-O4-C5 -173°; C2-O4-C5-C6 -124°; C5-C6-C7-F8 109°; O4-C5-C9-C10 125° | 0.000 |
| 2 | C1-C2-O4-C5 174°; C2-O4-C5-C6 124°; C5-C6-C7-F8 126°; O4-C5-C9-C10 -50° | 0.046 |
| 3 | C1-C2-O4-C5 178°; C2-O4-C5-C6 91°; C5-C6-C7-F8 -126°; O4-C5-C9-C10 138° | 0.063 |
| 4 | C1-C2-O4-C5 178°; C2-O4-C5-C6 -94°; C5-C6-C7-F8 118°; O4-C5-C9-C10 -115° | 0.090 |

## O=C(N[C@@H]1CCCOC1)[C@@](O)(c1nc[nH]n1)[C@@H]1CCc2ncsc21

| conformer | shape | energy above the lowest (eV) |
| --- | --- | --- |
| 1 | O1-C2-N3-C4 -4°; C2-N3-C4-C5 -157°; O1-C2-C10-O11 10°; C2-C10-O11-H35 -3°; C2-C10-C12-N13 -37°; N3 on C4 equatorial; hydrogen bond O11-H···O1 1.89 Å | 0.000 |
| 2 | O1-C2-N3-C4 -4°; C2-N3-C4-C5 -94°; O1-C2-C10-O11 10°; C2-C10-O11-H35 -3°; C2-C10-C12-N13 -35°; N3 on C4 equatorial; hydrogen bond O11-H···O1 1.89 Å | 0.014 |
| 3 | O1-C2-N3-C4 -2°; C2-N3-C4-C5 -158°; O1-C2-C10-O11 13°; C2-C10-O11-H35 -11°; C2-C10-C12-N13 61°; N3 on C4 equatorial; hydrogen bond N3-H···N13 2.10 Å; hydrogen bond O11-H···O1 1.93 Å | 0.019 |
| 4 | O1-C2-N3-C4 -2°; C2-N3-C4-C5 61°; O1-C2-C10-O11 10°; C2-C10-O11-H35 -9°; C2-C10-C12-N13 64°; N3 on C4 equatorial; hydrogen bond N3-H···N13 2.10 Å; hydrogen bond O11-H···O1 1.91 Å | 0.060 |
| 5 | O1-C2-N3-C4 3°; C2-N3-C4-C5 -108°; O1-C2-C10-O11 163°; C2-C10-O11-H35 -79°; C2-C10-C12-N13 116°; N3 on C4 equatorial | 0.144 |

## O=C(N[C@@H]1CCCOC1)[C@](O)(c1nc[nH]n1)[C@@H]1CCc2ncsc21

| conformer | shape | energy above the lowest (eV) |
| --- | --- | --- |
| 1 | O1-C2-N3-C4 8°; C2-N3-C4-C5 -151°; O1-C2-C10-O11 -8°; C2-C10-O11-H35 3°; C2-C10-C12-N13 -66°; N3 on C4 axial; hydrogen bond N3-H···N13 2.10 Å; hydrogen bond O11-H···O1 1.92 Å | 0.000 |
| 2 | O1-C2-N3-C4 5°; C2-N3-C4-C5 -156°; O1-C2-C10-O11 166°; C2-C10-O11-H35 -84°; C2-C10-C12-N13 -109°; N3 on C4 equatorial; hydrogen bond O11-H···N16 2.28 Å | 0.053 |
| 3 | O1-C2-N3-C4 -2°; C2-N3-C4-C5 -83°; O1-C2-C10-O11 -166°; C2-C10-O11-H35 -135°; C2-C10-C12-N13 133°; N3 on C4 axial; hydrogen bond O11-H···N13 2.01 Å | 0.066 |
| 4 | O1-C2-N3-C4 1°; C2-N3-C4-C5 60°; O1-C2-C10-O11 -171°; C2-C10-O11-H35 -125°; C2-C10-C12-N13 -76°; N3 on C4 equatorial; hydrogen bond N3-H···O11 2.04 Å; hydrogen bond O11-H···N16 2.07 Å | 0.117 |
| 5 | O1-C2-N3-C4 2°; C2-N3-C4-C5 63°; O1-C2-C10-O11 -24°; C2-C10-O11-H35 18°; C2-C10-C12-N13 142°; N3 on C4 equatorial; hydrogen bond N3-H···N16 2.00 Å; hydrogen bond O11-H···O1 1.90 Å | 0.125 |